Calculated positions (Å), relaxed molecules. Atoms in the order of the SMILES, hydrogens last

atom x y z
O1 -0.367 0.698 -2.649
N2 0.498 0.100 -2.031
O3 1.657 0.467 -1.906
C4 0.122 -1.181 -1.357
C5 0.267 -1.036 0.148
C6 -0.647 0.013 0.723
C7 -0.194 1.447 0.761
C8 -0.292 0.653 2.033
H9 0.799 -1.932 -1.755
H10 -0.900 -1.384 -1.659
H11 1.304 -0.793 0.381
H12 0.054 -2.011 0.588
H13 -1.701 -0.148 0.540
H14 0.792 1.667 0.379
H15 -0.932 2.214 0.584
H16 0.631 0.341 2.501
H17 -1.092 0.885 2.717

Bonds of each atom but hydrogen, with their lengths:
O1: N2 1.220
N2: O1 1.220, O3 1.222, C4 1.496
O3: N2 1.222
C4: N2 1.496, C5 1.519, H9 1.087, H10 1.085
C5: C4 1.519, C6 1.505, H11 1.090, H12 1.091
C6: C5 1.505, C7 1.504, C8 1.501, H13 1.082
C7: C6 1.504, C8 1.503, H14 1.080, H15 1.079
C8: C6 1.501, C7 1.503, H16 1.081, H17 1.078

Double bond: O1=N2

SMILES: O=[N+]([O-])CCC1CC1

atom x y z
C1 -0.090 2.469 -0.390
O2 -0.217 1.155 0.155
C3 0.703 0.195 -0.289
O4 0.818 0.130 -1.666
C5 0.217 -1.112 0.333
C6 -1.170 -1.441 -0.186
C7 -2.215 -1.794 0.824
O8 -1.403 -1.417 -1.380
C9 2.120 0.514 0.227
F10 2.949 -0.510 0.020
F11 2.641 1.583 -0.372
F12 2.098 0.754 1.541
H13 -1.053 2.946 -0.236
H14 0.684 3.033 0.128
H15 0.135 2.426 -1.453
H16 0.054 -0.383 -1.978
H17 0.215 -1.019 1.417
H18 0.891 -1.919 0.045
H19 -1.857 -2.603 1.462
H20 -3.139 -2.079 0.332
H21 -2.380 -0.927 1.466

Bonds of each atom but hydrogen, with their lengths:
C1: O2 1.428, H13 1.086, H14 1.089, H15 1.087
O2: C1 1.428, C3 1.402
C3: O2 1.402, O4 1.383, C5 1.527, C9 1.541
O4: C3 1.383, H16 0.972
C5: C3 1.527, C6 1.517, H17 1.088, H18 1.090
C6: C5 1.517, C7 1.496, O8 1.217
C7: C6 1.496, H19 1.091, H20 1.085, H21 1.091
O8: C6 1.217
C9: C3 1.541, F10 1.334, F11 1.332, F12 1.336
F10: C9 1.334
F11: C9 1.332
F12: C9 1.336

Double bond: C6=O8

SMILES: CO[C@](O)(CC(C)=O)C(F)(F)F

atom x y z
C1 -0.343 4.074 1.564
C2 -0.120 2.850 2.034
C3 0.953 1.941 1.523
F4 1.683 2.604 0.524
N5 0.397 0.734 1.048
C6 1.258 -0.320 0.733
C7 1.023 -1.346 -0.094
C8 -0.202 -1.596 -0.949
C9 -1.467 -1.703 -0.090
C10 -0.372 -0.492 -2.000
C11 -0.010 -2.924 -1.682
H12 -1.143 4.680 1.964
H13 0.270 4.489 0.779
H14 -0.730 2.433 2.825
H15 1.682 1.707 2.301
H16 -0.389 0.864 0.434
H17 2.194 -0.278 1.275
H18 1.815 -2.082 -0.151
H19 -1.360 -2.500 0.646
H20 -2.329 -1.929 -0.719
H21 -1.681 -0.783 0.453
H22 0.503 -0.448 -2.648
H23 -1.250 -0.692 -2.618
H24 -0.497 0.495 -1.555
H25 0.094 -3.745 -0.972
H26 -0.864 -3.134 -2.326
H27 0.887 -2.895 -2.302

Bonds of each atom but hydrogen, with their lengths:
C1: C2 1.330, H12 1.080, H13 1.079
C2: C1 1.330, C3 1.496, H14 1.082
C3: C2 1.496, F4 1.404, N5 1.411, H15 1.092
F4: C3 1.404
N5: C3 1.411, C6 1.397, H16 1.006
C6: N5 1.397, C7 1.339, H17 1.082
C7: C6 1.339, C8 1.515, H18 1.083
C8: C7 1.515, C9 1.533, C10 1.534, C11 1.529
C9: C8 1.533, H19 1.090, H20 1.091, H21 1.090
C10: C8 1.534, H22 1.090, H23 1.092, H24 1.090
C11: C8 1.529, H25 1.090, H26 1.090, H27 1.091

Double bonds: C1=C2, C6=C7

SMILES: C=C[C@H](F)N/C=C\C(C)(C)C

atom x y z
C1 0.015 2.710 4.268
C2 0.700 2.393 2.965
O3 1.865 2.643 2.748
N4 -0.115 1.817 2.013
C5 0.324 1.489 0.743
N6 -0.471 0.961 -0.090
C7 0.079 0.655 -1.396
C8 -0.083 -0.805 -1.751
C9 0.783 -1.389 -2.672
C10 0.637 -2.718 -3.052
C11 -0.389 -3.467 -2.495
Cl12 -0.580 -5.127 -2.956
C13 -1.261 -2.909 -1.571
C14 -1.103 -1.578 -1.203
H15 0.754 2.702 5.060
H16 -0.413 3.711 4.204
H17 -0.785 2.008 4.495
H18 -1.077 1.614 2.225
H19 1.370 1.728 0.565
H20 -0.465 1.254 -2.131
H21 1.138 0.930 -1.473
H22 1.588 -0.804 -3.099
H23 1.311 -3.171 -3.763
H24 -2.050 -3.512 -1.147
H25 -1.772 -1.134 -0.481

Bonds of each atom but hydrogen, with their lengths:
C1: C2 1.506, H15 1.083, H16 1.091, H17 1.088
C2: C1 1.506, O3 1.211, N4 1.379
O3: C2 1.211
N4: C2 1.379, C5 1.383, H18 1.006
C5: N4 1.383, N6 1.267, H19 1.088
N6: C5 1.267, C7 1.450
C7: N6 1.450, C8 1.511, H20 1.093, H21 1.097
C8: C7 1.511, C9 1.393, C14 1.392
C9: C8 1.393, C10 1.390, H22 1.083
C10: C9 1.390, C11 1.387, H23 1.079
C11: C10 1.387, Cl12 1.733, C13 1.388
Cl12: C11 1.733
C13: C11 1.388, C14 1.390, H24 1.080
C14: C8 1.392, C13 1.390, H25 1.080

Double bonds: C2=O3, C5=N6
Aromatic bonds: C8:C9, C8:C14, C9:C10, C10:C11, C11:C13, C13:C14

SMILES: CC(=O)N/C=N/Cc1ccc(Cl)cc1

atom x y z
C1 -1.936 -0.294 -1.202
S2 -2.503 0.686 0.154
O3 -1.843 1.963 0.092
O4 -3.936 0.630 0.158
C5 -1.891 -0.158 1.586
Si6 -0.102 0.267 2.035
C7 1.047 0.064 0.590
C8 1.622 -1.183 0.312
C9 2.437 -1.364 -0.801
C10 2.696 -0.293 -1.650
C11 2.144 0.955 -1.383
C12 1.324 1.132 -0.274
H13 -0.851 -0.353 -1.188
H14 -2.278 0.229 -2.093
H15 -2.395 -1.276 -1.143
H16 -2.056 -1.226 1.445
H17 -2.552 0.173 2.390
H18 0.278 -0.695 3.091
H19 -0.066 1.641 2.556
H20 1.435 -2.022 0.971
H21 2.871 -2.334 -1.002
H22 3.331 -0.430 -2.514
H23 2.348 1.789 -2.040
H24 0.879 2.100 -0.087

Bonds of each atom but hydrogen, with their lengths:
C1: S2 1.767, H13 1.087, H14 1.088, H15 1.086
S2: C1 1.767, O3 1.439, O4 1.434, C5 1.771
O3: S2 1.439
O4: S2 1.434
C5: S2 1.771, Si6 1.893, H16 1.090, H17 1.092
Si6: C5 1.893, C7 1.857, H18 1.478, H19 1.470
C7: Si6 1.857, C8 1.401, C12 1.401
C8: C7 1.401, C9 1.391, H20 1.083
C9: C8 1.391, C10 1.391, H21 1.082
C10: C9 1.391, C11 1.391, H22 1.081
C11: C10 1.391, C12 1.391, H23 1.081
C12: C7 1.401, C11 1.391, H24 1.082

Double bonds: S2=O3, S2=O4
Aromatic bonds: C7:C8, C7:C12, C8:C9, C9:C10, C10:C11, C11:C12

SMILES: CS(=O)(=O)C[SiH2]c1ccccc1

atom x y z
C1 0.512 0.240 2.980
C2 0.725 -0.185 1.559
O3 1.196 -1.252 1.242
C4 0.380 0.852 0.488
C5 1.715 1.520 0.167
O6 2.313 2.315 0.849
N7 2.148 0.984 -1.024
C8 1.235 0.132 -1.640
O9 1.452 -0.507 -2.633
C10 -0.064 0.247 -0.853
C11 -0.892 -1.004 -0.831
C12 -2.369 -0.868 -0.573
C13 -1.869 -1.227 -1.945
H14 0.899 -0.515 3.657
H15 1.011 1.196 3.145
H16 -0.553 0.391 3.156
H17 -0.308 1.593 0.889
H18 3.064 1.165 -1.400
H19 -0.635 1.020 -1.377
H20 -0.402 -1.877 -0.433
H21 -2.853 -1.636 0.011
H22 -2.764 0.128 -0.429
H23 -2.010 -2.239 -2.289
H24 -1.927 -0.474 -2.717

Bonds of each atom but hydrogen, with their lengths:
C1: C2 1.498, H14 1.085, H15 1.091, H16 1.090
C2: C1 1.498, O3 1.209, C4 1.530
O3: C2 1.209
C4: C2 1.530, C5 1.527, C10 1.537, H17 1.088
C5: C4 1.527, O6 1.206, N7 1.376
O6: C5 1.206
N7: C5 1.376, C8 1.392, H18 1.007
C8: N7 1.392, O9 1.201, C10 1.523
O9: C8 1.201
C10: C4 1.537, C8 1.523, C11 1.500, H19 1.095
C11: C10 1.500, C12 1.506, C13 1.498, H20 1.077
C12: C11 1.506, C13 1.504, H21 1.079, H22 1.081
C13: C11 1.498, C12 1.504, H23 1.078, H24 1.080

Double bonds: C2=O3, C5=O6, C8=O9

SMILES: CC(=O)[C@H]1C(=O)NC(=O)[C@H]1C1CC1